Calculated reaction thermochemistry (gas phase, 298.15 K, from a machine-learned potential, ±3 kJ/mol)

reaction,heat of reaction (kJ/mol),ΔG (kJ/mol),log10 K
C#C + Cc1cscc1C1CC1 -> C#Cc1cscc1C1CC1 + C,-34,-33,5.7
C#Cc1c(C2CC2)csc1[N+](=O)[O-] + O -> C#Cc1cscc1C1CC1 + O[N+](=O)[O-],100,95,-16.6
C#Cc1cscc1C1(Cl)CC1 + Cl -> C#Cc1cscc1C1CC1 + ClCl,118,115,-20.1
C#Cc1cscc1C1CC1Cl + Cl -> C#Cc1cscc1C1CC1 + ClCl,118,116,-20.3
C#Cc1csc([N+](=O)[O-])c1CC + O -> C#Cc1cscc1CC + O[N+](=O)[O-],109,103,-18.0
C#Cc1c(CC)csc1Cl + Cl -> C#Cc1cscc1CC + ClCl,106,104,-18.3
C#C + CCc1cscc1C -> C#Cc1cscc1CC + C,-37,-36,6.3
C#Cc1cscc1C + CO -> C#Cc1cscc1CO + C,-19,-10,1.7
C#Cc1csc(Cl)c1CO + Cl -> C#Cc1cscc1CO + ClCl,105,103,-18.1
C#Cc1cscc1C(O)Cl + Cl -> C#Cc1cscc1CO + ClCl,135,132,-23.1
C#Cc1cscc1C=O + [H][H] -> C#Cc1cscc1CO,-67,-30,5.3
C#Cc1cscc1C + Cc1ccccc1 -> C#Cc1cscc1Cc1ccccc1 + C,-13,1,-0.2
C#Cc1cscc1Cc1ccccc1[N+](=O)[O-] + O -> C#Cc1cscc1Cc1ccccc1 + O[N+](=O)[O-],120,110,-19.2
C#C + Cc1cscc1Cc1ccccc1 -> C#Cc1cscc1Cc1ccccc1 + C,-35,-34,6.0
C#Cc1c(Cc2ccccc2)csc1Cl + Cl -> C#Cc1cscc1Cc1ccccc1 + ClCl,103,100,-17.5
C#Cc1csc(Cl)c1F + Cl -> C#Cc1cscc1F + ClCl,97,96,-16.8
C#Cc1csc([N+](=O)[O-])c1F + O -> C#Cc1cscc1F + O[N+](=O)[O-],90,85,-14.9
C#Cc1c(F)csc1Cl + Cl -> C#Cc1cscc1F + ClCl,103,102,-17.8
C=Cc1cscc1F -> C#Cc1cscc1F + [H][H],176,139,-24.4
C#Cc1c(O)csc1[N+](=O)[O-] + O -> C#Cc1cscc1O + O[N+](=O)[O-],100,94,-16.5
C#Cc1csc(Cl)c1O + Cl -> C#Cc1cscc1O + ClCl,101,99,-17.4
C#Cc1c(O)csc1Cl + Cl -> C#Cc1cscc1O + ClCl,104,103,-18.0
C=Cc1cscc1O -> C#Cc1cscc1O + [H][H],164,127,-22.3
C=Cc1cscc1OC -> C#Cc1cscc1OC + [H][H],174,136,-23.9
C#Cc1csc(Cl)c1OC + Cl -> C#Cc1cscc1OC + ClCl,93,94,-16.4
C#C + COc1cscc1C -> C#Cc1cscc1OC + C,-28,-27,4.7
C#Cc1c(OC)csc1Cl + Cl -> C#Cc1cscc1OC + ClCl,105,104,-18.2
C#Cc1c(SC)csc1Cl + Cl -> C#Cc1cscc1SC + ClCl,105,104,-18.1
C#Cc1c(SC)csc1[N+](=O)[O-] + O -> C#Cc1cscc1SC + O[N+](=O)[O-],97,92,-16.0
C=Cc1cscc1SC -> C#Cc1cscc1SC + [H][H],172,135,-23.7
C#Cc1cscc1S(C)=O + O -> C#Cc1cscc1SC + OO,212,205,-36.0